# Conformers (calculated, gas phase, atoms numbered as in the SMILES, hydrogens last, ±0.1 kcal/mol)

## CC(C)c1nnc(N)cc1NCc1ccc(C(N)=O)cc1

| conformer | shape | ΔE (kcal/mol) |
| --- | --- | --- |
| 1 | C1-C2-C4-N5 -98°; N6-C7-N8-H29 -17°; C9-C10-N11-C12 13°; C10-N11-C12-C13 -76°; N11-C12-C13-C14 -25° | 0.00 |
| 2 | C1-C2-C4-N5 -21°; N6-C7-N8-H29 -148°; C9-C10-N11-C12 14°; C10-N11-C12-C13 -77°; N11-C12-C13-C14 154° | 0.31 |
| 3 | C1-C2-C4-N5 97°; N6-C7-N8-H29 -151°; C9-C10-N11-C12 -15°; C10-N11-C12-C13 79°; N11-C12-C13-C14 19° | 0.66 |
| 4 | C1-C2-C4-N5 22°; N6-C7-N8-H29 16°; C9-C10-N11-C12 -13°; C10-N11-C12-C13 -177°; N11-C12-C13-C14 112° | 0.77 |
| 5 | C1-C2-C4-N5 24°; N6-C7-N8-H29 -147°; C9-C10-N11-C12 31°; C10-N11-C12-C13 77°; N11-C12-C13-C14 -84° | 1.44 |

## CC(C)c1nnc(/N=N/C2CCCCC2)o1

| conformer | shape | ΔE (kcal/mol) |
| --- | --- | --- |
| 1 | C1-C2-C4-N5 -9°; N6-C7-N8-N9 178°; N8-N9-C10-C11 -127°; N9 on C10 equatorial | 0.00 |
| 2 | C1-C2-C4-N5 119°; N6-C7-N8-N9 180°; N8-N9-C10-C11 -120°; N9 on C10 equatorial | 0.01 |
| 3 | C1-C2-C4-N5 117°; N6-C7-N8-N9 179°; N8-N9-C10-C11 60°; N9 on C10 equatorial | 1.72 |
| 4 | C1-C2-C4-N5 -56°; N6-C7-N8-N9 -179°; N8-N9-C10-C11 50°; N9 on C10 equatorial | 2.63 |
| 5 | C1-C2-C4-N5 112°; N6-C7-N8-N9 -31°; N8-N9-C10-C11 116°; N9 on C10 equatorial | 2.97 |

## CC(C)c1nnc[nH]1

| conformer | shape | ΔE (kcal/mol) |
| --- | --- | --- |
| 1 | C1-C2-C4-N5 118° | 0.00 |
| 2 | C1-C2-C4-N5 62° | 0.29 |

## CC(C)c1nncc(C(F)F)n1

| conformer | shape | ΔE (kcal/mol) |
| --- | --- | --- |
| 1 | C1-C2-C4-N5 118°; C7-C8-C9-F10 -59° | 0.00 |
| 2 | C1-C2-C4-N5 61°; C7-C8-C9-F10 58° | 0.44 |

## CC(C)c1nncc(NN)c1[N+](=O)[O-]

| conformer | shape | ΔE (kcal/mol) |
| --- | --- | --- |
| 1 | C1-C2-C4-N5 77°; C7-C8-N9-N10 7°; C8-N9-N10-H24 -133°; C8-C11-N12-O13 39°; hydrogen bond N9-H···O13 1.98 Å | 0.00 |
| 2 | C1-C2-C4-N5 77°; C7-C8-N9-N10 8°; C8-N9-N10-H24 49°; C8-C11-N12-O13 -139°; hydrogen bond N9-H···O14 2.02 Å | 0.75 |
| 3 | C1-C2-C4-N5 -138°; C7-C8-N9-N10 10°; C8-N9-N10-H24 46°; C8-C11-N12-O13 -128°; hydrogen bond N9-H···O14 2.08 Å | 3.05 |
| 4 | C1-C2-C4-N5 -75°; C7-C8-N9-N10 -160°; C8-N9-N10-H24 42°; C8-C11-N12-O13 -101° | 3.43 |

## CC(C)c1nncc2c1C[C@@](O)(N(C)C)C2

| conformer | shape | ΔE (kcal/mol) |
| --- | --- | --- |
| 1 | C1-C2-C4-N5 -79°; C10-C11-O12-H27 52°; C10-C11-N13-C14 176° | 0.00 |
| 2 | C1-C2-C4-N5 -29°; C10-C11-O12-H27 -164°; C10-C11-N13-C14 -58° | 0.05 |
| 3 | C1-C2-C4-N5 128°; C10-C11-O12-H27 -163°; C10-C11-N13-C14 177° | 0.62 |
| 4 | C1-C2-C4-N5 -48°; C10-C11-O12-H27 173°; C10-C11-N13-C14 63° | 0.83 |
| 5 | C1-C2-C4-N5 62°; C10-C11-O12-H27 177°; C10-C11-N13-C14 -54° | 1.39 |